Geometry (calculated, gas phase, Å, at the energy minimum)

44
C13H23N3O4S
H 2.010 -0.504 -0.841
H -0.440 2.364 -3.563
O 0.778 2.456 3.545
C -2.192 -1.214 -0.892
C -0.638 1.382 -3.128
N -0.978 -4.508 -0.023
H -0.619 -5.444 -0.083
H 1.852 3.365 -0.719
S 1.046 1.078 3.234
H 0.144 -1.154 1.470
C -0.059 -0.203 -1.298
C 1.109 2.881 -0.081
H 1.895 -0.984 1.519
H 0.389 0.485 -4.516
O -0.469 0.364 -4.107
C -0.051 2.384 -0.945
H -3.136 -0.942 -0.424
C -1.734 -2.528 -0.354
C 1.816 1.823 0.763
C -1.272 -3.639 -1.013
O 2.303 0.502 3.626
C 0.983 -0.586 1.070
H -0.370 3.229 -1.560
H -1.205 0.449 3.555
H 1.021 -1.912 -0.577
O -1.308 -0.146 -0.607
H -0.191 1.198 1.301
H -0.915 2.137 -0.329
C 0.226 1.196 -1.879
H -1.136 -3.867 -2.054
N -1.238 -3.984 1.184
H -1.690 1.350 -2.841
H -0.181 -0.851 -2.171
H -0.188 0.281 5.012
N -1.699 -2.786 0.986
H -0.089 -0.945 3.718
H 0.720 3.653 0.586
C -0.249 0.105 3.941
C 1.049 -0.829 -0.438
H 2.457 2.327 1.487
H -2.346 -1.299 -1.973
H 2.483 1.227 0.140
H 1.277 1.212 -2.194
C 0.836 0.877 1.473
SMILES: CS(=O)(=O)[C@H]1CCC[C@H](CO)[C@H](OCc2c[nH]nn2)CC1

44
C13H23N3O4S
H -0.380 0.912 3.452
O -1.790 0.992 1.916
C -2.038 -0.719 -1.433
H 2.536 -3.515 -0.594
H -0.574 0.781 0.296
H -2.893 -0.642 -2.106
N 1.220 3.296 0.262
O -2.297 2.311 -0.918
H 2.233 1.022 2.334
H -1.010 -0.181 -3.239
C -0.783 1.610 2.712
H 0.409 -1.940 -2.313
H -3.212 -0.662 0.363
C 0.338 2.156 1.894
H 3.067 2.458 0.386
H -1.776 2.690 -0.200
C -2.465 -0.024 -0.124
C -1.308 0.188 0.839
C 3.097 -2.769 -1.151
C 0.264 -1.833 0.400
O 3.154 -1.237 0.953
H 0.954 -2.434 0.993
H -1.907 -1.789 -1.260
H -3.651 1.663 0.508
H -3.928 1.156 -1.161
H -0.318 -2.526 -0.205
C -0.802 -0.157 -2.169
C -0.637 -1.070 1.380
H 4.165 -2.949 -1.056
H -0.672 0.895 -1.919
C 1.048 -0.910 -0.545
H -1.398 -1.739 1.786
S 2.807 -1.178 -0.444
N 0.118 3.095 0.927
C 0.526 -0.904 -1.980
C 1.650 1.760 1.813
H 1.046 0.116 -0.168
C -3.161 1.315 -0.401
N 2.149 2.497 0.799
H -1.295 2.409 3.244
H 2.806 -2.751 -2.197
H -0.010 -0.767 2.221
O 3.453 -0.193 -1.269
H 1.268 -0.432 -2.625
SMILES: CS(=O)(=O)[C@H]1CCC[C@H](CO)[C@@H](OCc2c[nH]nn2)CC1

34
C12H15N5O2
H 5.772 -0.361 -4.468
N -0.704 -1.065 1.777
H -1.531 -1.623 3.596
C -3.033 0.613 1.420
H -3.893 2.379 2.376
H -2.301 0.720 -0.595
N 2.480 0.501 -2.813
C 2.174 -0.460 -1.995
H -1.925 0.777 3.254
C 5.206 -1.839 -3.169
H -1.772 -1.500 -0.007
C -1.107 -0.729 0.416
C 0.072 -0.648 -0.445
C 1.040 -0.566 -1.161
H -0.673 2.324 -0.122
C -3.324 2.106 1.487
H -0.129 -1.897 1.761
N 6.013 -1.254 -4.078
H -3.471 -0.056 3.421
O 5.398 -2.906 -2.628
H -1.977 3.643 1.189
O 3.094 -1.460 -1.983
H -3.890 0.048 1.049
C -1.874 -1.263 2.628
H 6.859 -1.722 -4.341
H -2.560 -2.018 2.211
C -1.058 1.833 0.773
H -3.899 2.409 0.603
C -2.598 0.062 2.778
C 3.996 -1.016 -2.875
N 3.686 0.126 -3.392
C -1.882 0.592 0.405
H -0.208 1.553 1.396
N -1.982 2.697 1.534
SMILES: NC(=O)c1nnc(C#C[C@H]2NCC[C@H]3CNC[C@H]32)o1

13
C3H5BrN2O2
H 0.590 1.379 -0.011
O 0.952 -0.725 -1.520
H 0.902 -0.286 1.260
O 2.180 -2.092 -0.367
N 1.239 -1.332 -0.503
C -1.308 0.304 -0.039
Br -1.168 3.009 0.662
H 0.487 -2.014 1.304
N -0.979 -0.838 0.418
H -0.483 1.753 -1.368
H -2.364 0.450 -0.254
C -0.442 1.490 -0.316
C 0.395 -1.098 0.735
SMILES: O=[N+]([O-])C/N=C\CBr